Calculated bond strengths (isolated molecules, 298.15 K, ±0.019 eV)

Cc1cc(S)n[nH]1

bond	radicals formed	bond dissociation enthalpy (eV)
C-C	[CH3] + Sc1c[c][nH]n1	4.830
C-S	Cc1c[c]n[nH]1 + [SH]	3.992
C-H	[CH2]c1cc(S)n[nH]1 + [H]	3.896
C-H	Cc1[c]c(S)n[nH]1 + [H]	5.251
S-H	Cc1cc([S])n[nH]1 + [H]	3.492
N-H	CC1=CC(S)=N[N]1 + [H]	4.193

Fc1cc(Br)n[nH]1

bond	radicals formed	bond dissociation enthalpy (eV)
C-F	[F] + Brc1c[c][nH]n1	5.538
C-Br	Fc1c[c]n[nH]1 + [Br]	3.642
C-H	Fc1[c]c(Br)n[nH]1 + [H]	5.348
N-H	FC1=CC(Br)=N[N]1 + [H]	4.333

Fc1cc(Cl)[nH]n1

bond	radicals formed	bond dissociation enthalpy (eV)
C-F	[F] + Clc1c[c]n[nH]1	5.598
C-Cl	Fc1c[c][nH]n1 + [Cl]	4.349
C-H	Fc1[c]c(Cl)[nH]n1 + [H]	5.349
N-H	FC1=N[N]C(Cl)=C1 + [H]	4.423